# Bond strengths (computed, isolated molecules, 298.15 K, machine-learned potential, ±0.02 eV)

## COc1cccc(OCS)c1

bond	radicals formed	bond dissociation enthalpy (eV)
C-H	COc1[c]ccc(OCS)c1 + hydrogen atom, [H]	4.928
C-H	COc1cc[c]c(OCS)c1 + hydrogen atom, [H]	4.888
C-H	COc1c[c]cc(OCS)c1 + hydrogen atom, [H]	4.882
C-H	COc1[c]c(OCS)ccc1 + hydrogen atom, [H]	4.860
C-O	methoxy radical, C[O] + SCOc1c[c]ccc1	4.420
C-O	COc1c[c]ccc1 + [O]CS	4.351
C-H	[CH2]Oc1cccc(OCS)c1 + hydrogen atom, [H]	4.237
C-H	COc1cccc(O[CH]S)c1 + hydrogen atom, [H]	4.067
S-H	COc1cccc(OC[S])c1 + hydrogen atom, [H]	3.764
C-S	[CH2]Oc1cccc(OC)c1 + sulfanyl radical, [SH]	3.126
C-O	methyl radical, [CH3] + [O]c1cccc(OCS)c1	2.788
C-O	COc1cccc([O])c1 + [CH2]S	2.546

## COc1cccc(OCSC)c1

bond	radicals formed	bond dissociation enthalpy (eV)
C-H	COc1[c]ccc(OCSC)c1 + hydrogen atom, [H]	4.925
C-H	COc1cc[c]c(OCSC)c1 + hydrogen atom, [H]	4.903
C-H	COc1c[c]cc(OCSC)c1 + hydrogen atom, [H]	4.879
C-H	COc1[c]c(OCSC)ccc1 + hydrogen atom, [H]	4.845
C-O	methoxy radical, C[O] + CSCOc1c[c]ccc1	4.415
C-O	COc1c[c]ccc1 + CSC[O]	4.315
C-H	[CH2]Oc1cccc(OCSC)c1 + hydrogen atom, [H]	4.234
C-H	[CH2]SCOc1cccc(OC)c1 + hydrogen atom, [H]	4.114
C-H	COc1cccc(O[CH]SC)c1 + hydrogen atom, [H]	4.035
C-S	COc1cccc(OC[S])c1 + methyl radical, [CH3]	3.208
C-S	[CH2]Oc1cccc(OC)c1 + C[S]	3.079
C-O	methyl radical, [CH3] + CSCOc1cccc([O])c1	2.784
C-O	COc1cccc([O])c1 + [CH2]SC	2.510